Computed conformers (isolated molecules, atoms numbered as in the SMILES, hydrogens last, machine-learned potential, ±0.004 eV)

CS(=O)(=O)C#C[C@@H]1[C@H]2CCSC[C@@H]12:

{"conformer": "1", "shape": "differs in other angles", "energy_above_the_lowest_ev": 0.000}
{"conformer": "2", "shape": "differs in other angles", "energy_above_the_lowest_ev": 0.060}
{"conformer": "3", "shape": "differs in other angles", "energy_above_the_lowest_ev": 0.102}
{"conformer": "4", "shape": "differs in other angles", "energy_above_the_lowest_ev": 0.106}
{"conformer": "5", "shape": "differs in other angles", "energy_above_the_lowest_ev": 0.122}

CS(=O)(=O)C#C[C@@H]1[C@H]2CCSC[C@H]12:

{"conformer": "1", "shape": "C7 on C8 equatorial; C7 on C13 equatorial", "energy_above_the_lowest_ev": 0.000}
{"conformer": "2", "shape": "C7 on C8 equatorial; C7 on C13 equatorial", "energy_above_the_lowest_ev": 0.005}
{"conformer": "3", "shape": "differs in other angles", "energy_above_the_lowest_ev": 0.070}
{"conformer": "4", "shape": "differs in other angles", "energy_above_the_lowest_ev": 0.072}
{"conformer": "5", "shape": "differs in other angles", "energy_above_the_lowest_ev": 0.089}

CS(=O)(=O)C#C[C@H]1[C@H]2CCSC[C@@H]12:

{"conformer": "1", "shape": "differs in other angles", "energy_above_the_lowest_ev": 0.000}
{"conformer": "2", "shape": "differs in other angles", "energy_above_the_lowest_ev": 0.027}
{"conformer": "3", "shape": "differs in other angles", "energy_above_the_lowest_ev": 0.032}
{"conformer": "4", "shape": "differs in other angles", "energy_above_the_lowest_ev": 0.050}

CS(=O)(=O)C#CN(C(=O)Nc1nnco1)c1sccc1Cl:

{"conformer": "1", "shape": "C6-N7-C8-O9 -166°; N7-C8-N10-C11 36°; C8-N10-C11-N12 41°; C6-N7-C16-S17 96°", "energy_above_the_lowest_ev": 0.000}
{"conformer": "2", "shape": "C6-N7-C8-O9 175°; N7-C8-N10-C11 -177°; C8-N10-C11-N12 154°; C6-N7-C16-S17 103°", "energy_above_the_lowest_ev": 0.024}
{"conformer": "3", "shape": "C6-N7-C8-O9 -179°; N7-C8-N10-C11 -174°; C8-N10-C11-N12 146°; C6-N7-C16-S17 88°", "energy_above_the_lowest_ev": 0.030}
{"conformer": "4", "shape": "C6-N7-C8-O9 -178°; N7-C8-N10-C11 -178°; C8-N10-C11-N12 176°; C6-N7-C16-S17 88°", "energy_above_the_lowest_ev": 0.039}
{"conformer": "5", "shape": "C6-N7-C8-O9 1°; N7-C8-N10-C11 176°; C8-N10-C11-N12 -157°; C6-N7-C16-S17 81°", "energy_above_the_lowest_ev": 0.089}

CS(=O)(=O)C#CNS(=O)(=O)c1cncnc1:

{"conformer": "1", "shape": "C6-N7-S8-O9 -51°; N7-S8-C11-C12 98°", "energy_above_the_lowest_ev": 0.000}
{"conformer": "2", "shape": "C6-N7-S8-O9 -169°; N7-S8-C11-C12 -95°", "energy_above_the_lowest_ev": 0.027}

CS(=O)(=O)C#COC(=O)[C@]1(C#C/C=N/O)C[C@H](CCO)C1:

{"conformer": "1", "shape": "C6-O7-C8-O9 1°; O7-C8-C10-C11 -57°; C13-N14-O15-H26 180°; C16-C17-C18-C19 65°; C17-C18-C19-O20 60°", "energy_above_the_lowest_ev": 0.000}
{"conformer": "2", "shape": "C6-O7-C8-O9 0°; O7-C8-C10-C11 49°; C13-N14-O15-H26 180°; C16-C17-C18-C19 -171°; C17-C18-C19-O20 -62°", "energy_above_the_lowest_ev": 0.001}
{"conformer": "3", "shape": "C6-O7-C8-O9 -1°; O7-C8-C10-C11 52°; C13-N14-O15-H26 179°; C16-C17-C18-C19 -180°; C17-C18-C19-O20 61°", "energy_above_the_lowest_ev": 0.003}
{"conformer": "4", "shape": "C6-O7-C8-O9 2°; O7-C8-C10-C11 52°; C13-N14-O15-H26 179°; C16-C17-C18-C19 67°; C17-C18-C19-O20 61°", "energy_above_the_lowest_ev": 0.010}
{"conformer": "5", "shape": "C6-O7-C8-O9 3°; O7-C8-C10-C11 54°; C13-N14-O15-H26 180°; C16-C17-C18-C19 -173°; C17-C18-C19-O20 179°", "energy_above_the_lowest_ev": 0.029}